**Electron affinities of radicals, calculated (isolated molecules, 298.15 K, ±1.8 kJ/mol)**

radical: anion | electron affinity (kJ/mol)
CN(C)C=CC[S]: CN(C)C=CC[S-] | 186.6